**Isomers of C9H14O2, computed (isolated molecules, 298.15 K, machine-learned potential, ±0.009 eV)**

isomer,enthalpy above the lowest of these (eV)
C=C[C@H](O)OC/C=C\C1CC1,0.000
C=C[C@H](O)OC/C=C/C1CC1,0.027